**Enthalpies of isomers, calculated (gas phase, 298.15 K, from a machine-learned potential, ±0.9 kJ/mol)**

**C8H14O2**

isomer	enthalpy above the lowest of these (kJ/mol)
OC[C@H]1CO[C@@H](C2CC2)C1	0
OC[C@H]1CO[C@H](C2CC2)C1	0

**C12H20S**

isomer	enthalpy above the lowest of these (kJ/mol)
C1CC[C@]23CCSCC[C@@H]2C[C@H]3C1	96
C1CC[C@]23CCSCC[C@H]2C[C@H]3C1	47
C1CC[C@]23CCSCC[C@H]2C[C@@H]3C1	10
C1CC[C@]23CCSCC[C@@H]2C[C@@H]3C1	0